## Ladder of single atoms of Mg and O, Mg8O9, calculated

Start (Å):
O (-0.02, -0.06, -0.05); Mg (-0.07, 2.07, -0.03); O (-0.09, 4.09, -0.03); Mg (0.00, 6.17, -0.07); O (0.11, 8.11, 0.02); Mg (0.02, 10.21, 0.04); O (-0.01, 12.12, -0.05); Mg (4.26, 0.16, -0.07); O (4.31, 2.06, -0.05); Mg (4.23, 4.05, -0.07); O (4.30, 6.14, 0.00); Mg (4.30, 8.17, -0.06); O (4.23, 10.12, -0.01); Mg (4.28, 12.24, -0.03); O (2.05, 2.24, -0.03); Mg (2.19, 6.41, 0.02); O (2.08, 10.42, 0.12)

Relaxed: Mg8O9
Energy released: 2131 kJ/mol, ±2%

Relaxed positions (Å):
O (-1.03, 1.31, -0.05); Mg (-0.32, 3.05, 0.02); O (-1.13, 4.78, 0.06); Mg (-1.67, 6.50, 0.16); O (-0.09, 7.39, 0.17); Mg (1.63, 8.18, 0.09); O (2.44, 9.76, -0.73); Mg (6.67, 4.17, -0.28); O (4.98, 4.85, -0.19); Mg (3.14, 4.49, -0.06); O (2.59, 6.41, -0.03); Mg (4.53, 6.75, -0.17); O (5.42, 8.33, -0.21); Mg (4.24, 9.68, -0.08); O (1.45, 3.77, 0.03); Mg (0.74, 5.58, 0.07); O (2.57, 9.71, 0.86)